# Geometry and vibrations (calculated, isolated molecules, Å, at the energy minimum)

## C/N=C(/[SiH3])Cc1ccc(C#N)cc1, C10H12N2Si

Vibrational wavenumbers, cm⁻¹: 10, 23, 51, 74, 98, 110, 142, 193, 215, 234, 294, 338, 406, 409, 423, 442, 517, 547, 563, 634, 648, 658, 687, 730, 763, 839, 854, 861, 913, 928, 956, 961, 974, 989, 999, 1041, 1078, 1109, 1129, 1156, 1199, 1214, 1220, 1232, 1305, 1319, 1348, 1425, 1443, 1473, 1492, 1521, 1547, 1612, 1653, 1662, 2235, 2253, 2282, 2291, 3020, 3046, 3089, 3107, 3140, 3178, 3185, 3209, 3210
Zero-point energy: 502 kJ/mol
Entropy at 298.15 K (vibrations below 60 cm^-1 counted as 60): 495.3 J/(mol K)
Rotational constants (GHz): 1.514, 0.344, 0.321

25
C/N=C(/[SiH3])Cc1ccc(C#N)cc1
C -0.600 -3.483 -1.022
N -1.473 -2.323 -1.179
C -0.968 -1.148 -1.223
Si -2.222 0.255 -1.411
C 0.512 -0.805 -1.119
C 0.738 0.237 -0.055
C 0.485 -0.079 1.283
C 0.645 0.868 2.280
C 1.060 2.159 1.945
C 1.224 3.147 2.972
N 1.358 3.944 3.802
C 1.312 2.490 0.615
C 1.149 1.529 -0.375
H 0.015 -3.415 -0.122
H 0.063 -3.596 -1.881
H -1.218 -4.372 -0.948
H -2.510 0.861 -0.096
H -1.639 1.301 -2.280
H -3.451 -0.284 -2.011
H 0.844 -0.418 -2.084
H 1.104 -1.693 -0.901
H 0.150 -1.076 1.541
H 0.449 0.620 3.313
H 1.631 3.491 0.363
H 1.341 1.789 -1.407

## C/N=C(\[SiH3])Cc1ccc(C#N)cc1, C10H12N2Si

Vibrational wavenumbers, cm⁻¹: 25, 39, 50, 100, 104, 142, 148, 213, 239, 255, 288, 352, 369, 408, 425, 479, 501, 548, 555, 597, 650, 660, 694, 717, 768, 834, 857, 864, 913, 927, 958, 966, 976, 995, 1041, 1051, 1093, 1116, 1129, 1174, 1198, 1216, 1225, 1231, 1302, 1322, 1351, 1442, 1444, 1477, 1481, 1509, 1545, 1612, 1657, 1666, 2255, 2261, 2265, 2281, 3002, 3045, 3093, 3104, 3118, 3185, 3185, 3209, 3210
Zero-point energy: 503 kJ/mol
Entropy at 298.15 K (vibrations below 60 cm^-1 counted as 60): 488.3 J/(mol K)
Rotational constants (GHz): 1.559, 0.329, 0.315

25
C/N=C(\[SiH3])Cc1ccc(C#N)cc1
C 2.547 -2.199 1.638
N 1.391 -2.207 0.763
C 1.281 -1.309 -0.137
Si 2.511 0.109 -0.477
C 0.031 -1.344 -0.993
C -0.879 -0.192 -0.647
C -1.429 -0.112 0.635
C -2.256 0.943 0.988
C -2.539 1.942 0.052
C -3.392 3.038 0.410
N -4.081 3.923 0.698
C -1.993 1.875 -1.229
C -1.167 0.812 -1.569
H 3.249 -1.377 1.463
H 2.200 -2.146 2.669
H 3.078 -3.142 1.522
H 2.004 0.854 -1.644
H 3.847 -0.432 -0.790
H 2.615 1.017 0.681
H -0.471 -2.294 -0.808
H 0.297 -1.289 -2.050
H -1.203 -0.886 1.356
H -2.683 1.002 1.978
H -2.215 2.652 -1.947
H -0.743 0.762 -2.562

## C/N=C(\[SiH3])Cc1ccc(Cl)cc1, C9H12ClNSi

Vibrational wavenumbers, cm⁻¹: 23, 40, 52, 104, 111, 151, 214, 221, 260, 290, 325, 360, 370, 415, 446, 483, 515, 592, 640, 649, 675, 700, 750, 822, 843, 854, 914, 927, 957, 964, 967, 986, 1036, 1049, 1094, 1116, 1120, 1123, 1175, 1197, 1220, 1229, 1298, 1316, 1343, 1438, 1442, 1476, 1480, 1510, 1530, 1620, 1644, 1665, 2252, 2258, 2266, 3000, 3041, 3091, 3099, 3115, 3180, 3180, 3211, 3212
Zero-point energy: 482 kJ/mol
Entropy at 298.15 K (vibrations below 60 cm^-1 counted as 60): 477.6 J/(mol K)
Rotational constants (GHz): 1.587, 0.312, 0.302

24
C/N=C(\[SiH3])Cc1ccc(Cl)cc1
C 2.068 1.141 -2.698
N 1.639 1.441 -1.346
C 0.435 1.193 -1.003
Si -0.926 0.442 -2.109
C 0.049 1.482 0.433
C -0.242 0.199 1.173
C 0.753 -0.772 1.292
C 0.509 -1.970 1.950
C -0.750 -2.201 2.490
Cl -1.066 -3.696 3.304
C -1.757 -1.254 2.385
C -1.495 -0.058 1.724
H 1.323 0.623 -3.310
H 2.964 0.525 -2.649
H 2.340 2.073 -3.193
H -1.109 1.255 -3.327
H -0.601 -0.943 -2.499
H -2.177 0.454 -1.330
H 0.878 2.017 0.898
H -0.835 2.122 0.459
H 1.730 -0.586 0.863
H 1.280 -2.721 2.044
H -2.729 -1.452 2.812
H -2.279 0.682 1.637

## C/N=C(\[SiH3])Cc1ccccc1, C9H13NSi

Vibrational wavenumbers, cm⁻¹: 24, 46, 65, 105, 138, 195, 230, 252, 293, 349, 390, 411, 467, 493, 578, 596, 628, 661, 702, 718, 772, 830, 862, 911, 925, 934, 958, 968, 990, 1007, 1019, 1046, 1051, 1093, 1107, 1118, 1171, 1176, 1199, 1221, 1231, 1303, 1336, 1364, 1442, 1476, 1481, 1488, 1509, 1531, 1632, 1651, 1665, 2250, 2257, 2266, 3000, 3041, 3090, 3099, 3115, 3173, 3175, 3187, 3196, 3208
Zero-point energy: 508 kJ/mol
Entropy at 298.15 K (vibrations below 60 cm^-1 counted as 60): 450.3 J/(mol K)
Rotational constants (GHz): 1.801, 0.561, 0.509

24
C/N=C(\[SiH3])Cc1ccccc1
C 2.046 -2.504 -1.463
N 1.961 -1.092 -1.148
C 0.840 -0.490 -1.262
Si -0.807 -1.270 -1.822
C 0.796 0.970 -0.864
C -0.011 1.152 0.399
C 0.399 0.524 1.577
C -0.330 0.673 2.749
C -1.488 1.447 2.758
C -1.907 2.071 1.590
C -1.172 1.921 0.417
H 2.347 -3.041 -0.564
H 2.827 -2.650 -2.207
H 1.118 -2.948 -1.839
H -1.807 -0.190 -1.907
H -0.657 -1.891 -3.154
H -1.268 -2.295 -0.866
H 1.824 1.302 -0.715
H 0.351 1.563 -1.665
H 1.298 -0.080 1.566
H 0.002 0.186 3.655
H -2.057 1.562 3.669
H -2.804 2.673 1.589
H -1.502 2.409 -0.491